## Electron affinities of radicals, computed (gas phase, 298.15 K, ±0.5 kcal/mol)

| radical | anion | electron affinity (kcal/mol) |
| --- | --- | --- |
| [C]#Cc1ccncc1S | [C-]#Cc1ccncc1S | 89.4 |
| C#Cc1ccncc1[S] | C#Cc1ccncc1[S-] | 64.1 |